Bonds broken and formed, calculated (gas phase, 298.15 K, bond dissociation enthalpies in kcal/mol, ±0.6 kcal/mol):

N#CC1COC(c2ccccc2)C1 + O → OC1COC(c2ccccc2)C1 + C#N: ΔH 15.6 kcal/mol
  broken: C-C in N#CC1COC(c2ccccc2)C1 117.6, O-H in O 118.6
  formed: C-O in OC1COC(c2ccccc2)C1 94.3, C-H in C#N 126.3